# Computed reaction enthalpies from bond strengths (isolated molecules, 298.15 K, bond dissociation enthalpies in kJ/mol, ±2 kJ/mol)

CSCCC(C)O + water (O) -> CSCC(O)C(C)O + hydrogen ([H][H]); broken C-H in CSCCC(C)O 414, O-H in water (O) 496; formed C-O in CSCC(O)C(C)O 408, H-H in hydrogen ([H][H]) 435; ΔH 910 - 843 = 67 kJ/mol

CSCCC(C)c1ccccc1 + hydrogen bromide (Br) -> CC(Br)c1ccccc1 + CCSC; broken C-C in CSCCC(C)c1ccccc1 319, Br-H in hydrogen bromide (Br) 365; formed C-Br in CC(Br)c1ccccc1 246, C-H in CCSC 420; ΔH 684 - 666 = 18 kJ/mol

C#CC(C)CC(=O)OC + chloromethane (CCl) -> CCC(=O)OC + C#CC(C)Cl; broken C-C in C#CC(C)CC(=O)OC 310, C-Cl in chloromethane (CCl) 350; formed C-C in CCC(=O)OC 362, C-Cl in C#CC(C)Cl 295; ΔH 660 - 657 = 3 kJ/mol